# Geometry (calculated, gas phase, Å, at the energy minimum)

## C#CCCOC(=N)C[S@@](C)=O, C7H11NO2S

Rotational constants (GHz): 1.531, 0.628, 0.523

22
C7H11NO2S
C -3.1895 0.4918 -0.4190
C -2.1812 1.1439 -0.5261
C -0.9566 1.9329 -0.6392
C -0.2061 2.0452 0.6806
O 0.1408 0.7618 1.2065
C 1.2119 0.1597 0.6458
N 1.8817 0.6971 -0.2848
C 1.4223 -1.1971 1.2487
S 1.3485 -2.5291 0.0092
C -0.2355 -2.0919 -0.7110
O 2.3807 -2.2202 -1.0100
H -4.0850 -0.0713 -0.3316
H -0.2948 1.4991 -1.3876
H -1.2050 2.9415 -0.9743
H -0.8356 2.4936 1.4439
H 0.6976 2.6336 0.5379
H 2.6117 0.0619 -0.5956
H 2.4216 -1.2878 1.6711
H 0.6801 -1.4117 2.0154
H -0.1517 -1.1156 -1.1835
H -0.4529 -2.8516 -1.4572
H -1.0030 -2.0860 0.0608

## C#CCCOC(=N)Cc1ccccc1, C12H13NO

Rotational constants (GHz): 2.129, 0.256, 0.247

27
C12H13NO
C 4.8446 -3.3658 -0.6337
C 4.0792 -2.4806 -0.3451
C 3.1499 -1.3934 -0.0523
C 2.5566 -0.8364 -1.3406
O 1.7686 0.3275 -1.0787
C 0.5194 0.1185 -0.6148
N 0.0687 -1.0483 -0.4146
C -0.1687 1.4475 -0.4074
C -1.5304 1.3278 0.2117
C -1.6704 1.2535 1.5975
C -2.9259 1.1161 2.1777
C -4.0607 1.0493 1.3759
C -3.9316 1.1172 -0.0065
C -2.6728 1.2540 -0.5831
H 5.5187 -4.1509 -0.8700
H 2.3431 -1.7524 0.5841
H 3.6729 -0.5948 0.4749
H 1.9479 -1.5906 -1.8340
H 3.3454 -0.4991 -2.0071
H -0.8875 -0.9950 -0.0777
H 0.4869 2.0589 0.2142
H -0.2250 1.9428 -1.3778
H -0.7895 1.3071 2.2244
H -3.0177 1.0645 3.2534
H -5.0374 0.9472 1.8263
H -4.8082 1.0673 -0.6367
H -2.5762 1.3079 -1.6600

## C#CCCOC(=N)Cc1ccco1, C10H11NO2

Rotational constants (GHz): 2.182, 0.345, 0.327

24
C10H11NO2
C -0.1097 0.4302 4.5029
C 0.0307 1.1933 3.5809
C 0.2138 2.1089 2.4577
C 1.4205 1.7536 1.6005
O 1.3245 0.4361 1.0569
C 0.5050 0.2820 0.0007
N -0.1338 1.2522 -0.5041
C 0.4913 -1.1728 -0.4115
C -0.2271 -1.4239 -1.6813
C -1.4759 -1.8650 -1.9773
C -1.5853 -1.8464 -3.4059
C -0.3949 -1.3928 -3.8639
O 0.4473 -1.1275 -2.8294
H -0.2368 -0.2375 5.3181
H 0.3552 3.1235 2.8340
H -0.6755 2.1166 1.8299
H 2.3255 1.7368 2.2016
H 1.5171 2.4722 0.7894
H -0.6850 0.9290 -1.2932
H 0.0245 -1.7414 0.3927
H 1.5244 -1.5133 -0.4824
H -2.2235 -2.1677 -1.2656
H -2.4308 -2.1343 -4.0041
H -0.0012 -1.2118 -4.8465

## C#CCCOC(C)=N, C6H9NO

Rotational constants (GHz): 6.753, 0.905, 0.853

17
C6H9NO
C -3.3134 -2.1046 -0.7934
C -2.4989 -1.3567 -0.3142
C -1.4750 -0.4812 0.2484
C -0.0839 -1.0420 -0.0173
O 0.9159 -0.2446 0.6219
C 1.3023 0.8733 -0.0253
C 2.3625 1.5835 0.7576
N 0.7869 1.2026 -1.1376
H -4.0405 -2.7526 -1.2150
H -1.5494 0.5097 -0.1970
H -1.6222 -0.3837 1.3245
H 0.0186 -2.0306 0.4215
H 0.1089 -1.0863 -1.0864
H 1.9758 1.8498 1.7396
H 3.2146 0.9233 0.9072
H 2.6862 2.4817 0.2406
H 1.2115 2.0585 -1.4751

## C#CCOC(=N)CC(F)(F)F, C6H6F3NO

Rotational constants (GHz): 2.343, 0.531, 0.479

17
C6H6F3NO
C 0.1282 1.6409 3.7361
C 0.5079 1.3802 2.6243
C 0.9865 1.0968 1.2788
O 0.1966 0.0257 0.7455
C 0.5170 -0.3280 -0.5104
N 1.4666 0.2263 -1.1383
C -0.4029 -1.4180 -0.9988
C -1.4715 -0.8847 -1.9202
F -2.2974 -1.8665 -2.2956
F -2.2078 0.0635 -1.3403
F -0.9474 -0.3594 -3.0344
H -0.2127 1.8684 4.7152
H 2.0353 0.8040 1.2846
H 0.8903 1.9696 0.6348
H 1.5516 -0.1610 -2.0715
H 0.1584 -2.1662 -1.5535
H -0.8987 -1.8916 -0.1561

## C#CCOC(=N)CCC=C, C8H11NO

Rotational constants (GHz): 1.843, 0.824, 0.686

21
C8H11NO
C -3.8352 -1.4490 0.2731
C -3.0026 -0.6172 0.5273
C -2.0158 0.4109 0.8330
O -0.7282 -0.2104 0.8532
C 0.3022 0.6312 1.0731
N 0.0969 1.8635 1.2947
C 1.6068 -0.1102 1.0008
C 1.7779 -0.8429 -0.3363
C 1.7460 0.1024 -1.4959
C 0.7904 0.1132 -2.4235
H -4.5672 -2.1850 0.0507
H -2.2168 0.8737 1.7982
H -2.0249 1.1997 0.0817
H 0.9804 2.3422 1.4267
H 1.6384 -0.8325 1.8179
H 2.4172 0.6027 1.1526
H 2.7303 -1.3757 -0.3126
H 0.9863 -1.5831 -0.4427
H 2.5446 0.8362 -1.5479
H -0.0247 -0.5982 -2.3911
H 0.7982 0.8286 -3.2328